## Electron affinities of radicals, calculated (isolated molecules, 298.15 K, ±2 kJ/mol)

{"radical": "C=CC(C[NH])OC(C)=O", "anion": "C=CC(C[NH-])OC(C)=O", "electron_affinity_kj_per_mol": 103}
{"radical": "[CH2]C(=O)OC(C=C)CN", "anion": "C=CC(CN)OC([CH2-])=O", "electron_affinity_kj_per_mol": 188}
{"radical": "C=CC(CO)OC(=O)[CH]B(O)O", "anion": "C=CC(CO)OC(=O)[CH-]B(O)O", "electron_affinity_kj_per_mol": 264}
{"radical": "C=CC(CO)OC(=O)CB([O])O", "anion": "C=CC(CO)OC(=O)CB([O-])O", "electron_affinity_kj_per_mol": 336}
{"radical": "C=CC(C[O])OC(=O)CBr", "anion": "C=CC(C[O-])OC(=O)CBr", "electron_affinity_kj_per_mol": 235}
{"radical": "C=CC(CO)OC(=O)[CH]Br", "anion": "C=CC(CO)OC(=O)[CH-]Br", "electron_affinity_kj_per_mol": 245}
{"radical": "C=CC(CO)OC(=O)[CH]C#CC", "anion": "C=CC(CO)OC(=O)[CH-]C#CC", "electron_affinity_kj_per_mol": 223}
{"radical": "C=CC(C[O])OC(=O)CC#N", "anion": "C=CC(C[O-])OC(=O)CC#N", "electron_affinity_kj_per_mol": 249}
{"radical": "C=CC(CO)OC(=O)[CH]C#N", "anion": "C=CC(CO)OC(=O)[CH-]C#N", "electron_affinity_kj_per_mol": 293}
{"radical": "C=CC(C[O])OC(=O)CCC", "anion": "C=CC(C[O-])OC(=O)CCC", "electron_affinity_kj_per_mol": 221}
{"radical": "C=CC(CO)OC(=O)[CH]CC", "anion": "C=CC(CO)OC(=O)[CH-]CC", "electron_affinity_kj_per_mol": 207}
{"radical": "C=CC(COC)OC(=O)[CH]CC", "anion": "C=CC(COC)OC(=O)[CH-]CC", "electron_affinity_kj_per_mol": 177}
{"radical": "C=CC(COC)OC(=O)[CH]CC#N", "anion": "C=CC(COC)OC(=O)[CH-]CC#N", "electron_affinity_kj_per_mol": 231}
{"radical": "C=CC(COC)OC(=O)C[CH]C#N", "anion": "C=CC(COC)OC(=O)C[CH-]C#N", "electron_affinity_kj_per_mol": 180}